Calculated bonds broken and formed (isolated molecules, 298.15 K, bond dissociation enthalpies in kcal/mol, from a machine-learned potential, ±0.6 kcal/mol)

CC(CCc1ccccc1)CN(C)C + Cl (hydrogen chloride) -> CC(CCl)CCc1ccccc1 + CNC (dimethylamine): ΔH 2.9 kcal/mol
  broken: C-N in CC(CCc1ccccc1)CN(C)C 79.4, Cl-H in Cl (hydrogen chloride) 103.0
  formed: C-Cl in CC(CCl)CCc1ccccc1 85.7, N-H in CNC (dimethylamine) 93.8

O=[N+]([O-])c1ccc(C=CCl)cc1 + [H][H] (hydrogen) -> ClC=Cc1ccccc1 + O=[NH+][O-]: ΔH -5.7 kcal/mol
  broken: C-N in O=[N+]([O-])c1ccc(C=CCl)cc1 73.7, H-H in [H][H] (hydrogen) 104.1
  formed: C-H in ClC=Cc1ccccc1 113.1, N-H in O=[NH+][O-] 70.4